**Enthalpies of isomers (calculated, gas phase, 298.15 K)**

C6H8O (±0.007 eV):

| isomer | enthalpy above the lowest of these (eV) |
| --- | --- |
| CC/C=C/C=C=O | 0.000 |
| CC/C=C\C=C=O | 0.021 |

C12H23OP (±0.01 eV):

| isomer | enthalpy above the lowest of these (eV) |
| --- | --- |
| CP(C)[C@@H]1CCCCC[C@@H](/C=C\O)C1 | 0.000 |
| CP(C)[C@@H]1CCCCC[C@@H](/C=C/O)C1 | 0.101 |
| CP(C)[C@@H]1CCCCC[C@H](/C=C\O)C1 | 0.135 |
| CP(C)[C@@H]1CCCCC[C@H](/C=C/O)C1 | 0.145 |

C11H17N3O5S (±0.04 eV):

| isomer | enthalpy above the lowest of these (eV) |
| --- | --- |
| COC(=O)[C@@H]1C[C@H](Oc2cc(O)no2)[C@@H](SC)N1CN | 0.000 |
| COC(=O)c1c(N(C)[C@@H](C(C)=O)[C@H](C)S)noc1NO | 1.107 |
| COCN(CO)N(/C=N\O)c1ccccc1S(C)(=O)=O | 1.888 |

C9H8N8O (±0.03 eV):

| isomer | enthalpy above the lowest of these (eV) |
| --- | --- |
| Nc1ncc(C(=O)Nc2cnc3[nH]cnc3n2)[nH]1 | 0.000 |
| CC(=O)c1[nH]ncc1/N=N/Cc1nc(C#N)n[nH]1 | 3.440 |
| CC(=O)Nc1nnncc1/N=C/c1cncnn1 | 4.198 |
| C#Cn1nnc(NC(=O)c2ncnnc2CC)n1 | 5.504 |